# Geometry of Cl[C@H]1C[C@H]1[C@@H]1CO1, C5H7ClO, calculated (isolated molecules, Å, at the energy minimum)

Rotational constants (GHz): 4.127, 1.416, 1.163

14
Cl[C@H]1C[C@H]1[C@@H]1CO1
Cl 2.460 1.231 -0.065
C 1.719 -0.358 -0.055
C 0.941 -0.786 1.145
C 0.229 -0.496 -0.156
C -0.646 0.697 -0.250
C -2.068 0.556 -0.553
O -1.146 1.002 -1.553
H 2.331 -1.081 -0.568
H 1.031 -1.809 1.475
H 0.829 -0.052 1.930
H -0.115 -1.342 -0.736
H -0.325 1.566 0.314
H -2.767 1.307 -0.209
H -2.474 -0.434 -0.718